Isomers, calculated (gas phase, 298.15 K):

C8H12F2O (±0.9 kJ/mol):

isomer: relative enthalpy (kJ/mol)
- C=C[C@H](CF)OC/C=C/CF: 0
- C=C[C@H](CF)OC/C=C\CF: 7

C8H12O3S2 (±2 kJ/mol):

- CO[C@](O)(C[S@](C)=O)c1cccs1: 0
- C=C[C@H](S/C=C\CC(=O)O)[S@](C)=O: 35
- C=C[C@H](OC(C)=O)S/C=C/[S@@](C)=O: 70
- C=C[C@H](S/C=C\C(=O)OC)[S@](C)=O: 74
- C[S@](=O)COCOCc1cccs1: 78